Conformers of CN(C(=O)[C@@H]1COS[C@@H]1Cl)[C@](N)(NO)c1nnsn1, calculated (gas phase, atoms numbered as in the SMILES, hydrogens last, from a machine-learned potential, ±0.1 kcal/mol)

conformer,shape,ΔE (kcal/mol)
1,C1-N2-C3-O4 -162°; N2-C3-C5-C6 176°; C1-N2-C11-N12 75°; N2-C11-N12-H27 -177°; N2-C11-N13-O14 -180°,0.00
2,C1-N2-C3-O4 -161°; N2-C3-C5-C6 -179°; C1-N2-C11-N12 86°; N2-C11-N12-H27 176°; N2-C11-N13-O14 -51°,0.03
3,C1-N2-C3-O4 167°; N2-C3-C5-C6 -166°; C1-N2-C11-N12 138°; N2-C11-N12-H27 -176°; N2-C11-N13-O14 -176°; hydrogen bond N12-H···O4 2.08 Å,0.59
4,C1-N2-C3-O4 159°; N2-C3-C5-C6 -156°; C1-N2-C11-N12 146°; N2-C11-N12-H27 57°; N2-C11-N13-O14 76°; hydrogen bond N12-H···O4 2.08 Å,2.02
5,C1-N2-C3-O4 -2°; N2-C3-C5-C6 -157°; C1-N2-C11-N12 134°; N2-C11-N12-H27 174°; N2-C11-N13-O14 -174°,2.17